Bond strengths of FC(F)C1C=CCC1, computed (isolated molecules, 298.15 K, machine-learned potential, ±1.9 kJ/mol):

bond: radicals formed, bond dissociation enthalpy (kJ/mol)
- C-C: F[CH]F + [CH]1C=CCC1, 337.0
- C-H: FC(F)C1C=C[CH]C1 + [H], 353.8
- C-H: FC(F)[C]1C=CCC1 + [H], 355.3
- C-H: FC(F)C1[CH]CC=C1 + [H], 407.3
- C-H: F[C](F)C1C=CCC1 + [H], 425.7
- C-H: FC(F)C1C=[C]CC1 + [H], 477.5
- C-H: FC(F)C1[C]=CCC1 + [H], 481.3
- C-F: [F] + F[CH]C1C=CCC1, 510.1